Calculated enthalpies of isomers (gas phase, 298.15 K)

**C17H22O2S (±0.3 kcal/mol)**

| isomer | ΔH relative to the lowest isomer listed (kcal/mol) |
| --- | --- |
| CS[C@H]1CCC[C@@H]1OC(=O)[C@@H]1CCCc2ccccc21 | 0.3 |
| CS[C@H]1CCC[C@@H]1OC(=O)[C@H]1CCCc2ccccc21 | 0.0 |
| CS[C@H]1CCC[C@H]1OC(=O)[C@H]1CCCc2ccccc21 | 1.3 |
| CS[C@H]1CCC[C@H]1OC(=O)[C@@H]1CCCc2ccccc21 | 2.0 |

**C18H23NO3S (±0.3 kcal/mol)**

| isomer | ΔH relative to the lowest isomer listed (kcal/mol) |
| --- | --- |
| CS[C@H]1C[C@H]2OC[C@H]2[C@@H](N(C)c2cc(C(C)=O)ccc2C=O)C1 | 0.1 |
| CS[C@H]1C[C@H]2OC[C@@H]2[C@@H](N(C)c2cc(C(C)=O)ccc2C=O)C1 | 8.0 |
| CS[C@H]1C[C@H](N(C)c2cc(C(C)=O)ccc2C=O)[C@@H]2CO[C@H]2C1 | 8.6 |
| CS[C@H]1C[C@H](N(C)c2cc(C(C)=O)ccc2C=O)[C@H]2CO[C@H]2C1 | 0.0 |

**C14H12N4O2 (±0.9 kcal/mol)**

| isomer | ΔH relative to the lowest isomer listed (kcal/mol) |
| --- | --- |
| CC(=O)[C@H](c1cnc2ccccc2n1)c1[nH]cnc1O | 8.8 |
| CCn1nnnc1OC(=O)c1cccc2ccccc12 | 35.3 |
| CN(C(=O)Oc1cccc2cccnc12)c1c[nH]cn1 | 4.0 |
| O=CN1C[C@H](C(=O)Nc2ccccc2)c2nccnc21 | 0.0 |

**C17H24N2O3S (±1 kcal/mol)**

| isomer | ΔH relative to the lowest isomer listed (kcal/mol) |
| --- | --- |
| C[C@H]1CC[C@H]2[C@H]1OCCC[C@]2(/C=C/c1cccnn1)S(C)(=O)=O | 35.8 |
| O=C(c1ccc([C@H](O)[C@H]2CCCNC2)cc1S)[C@@H]1NCCCO1 | 3.7 |
| COc1cc(S[C@]2(N(C)C)CCCCN2)c(C(C)=O)cc1C=O | 14.1 |
| C=C[C@H]1CCc2cc([C@H](C)[C@H]3NCO[C@@H]3S(N)(=O)=O)ccc2C1 | 0.0 |
| CC(C)(C)C#CC[C@]12C[C@H](C#N)SCC[C@@H]1[C@@H]([N+](=O)[O-])CCO2 | 90.3 |

**C5H10F2N2O2 (±0.5 kcal/mol)**

| isomer | ΔH relative to the lowest isomer listed (kcal/mol) |
| --- | --- |
| CN(C)[C@H](NC(F)F)C(=O)O | 0.0 |
| CN(C)N[C@H](C(=O)O)C(F)F | 22.2 |
| COCNC(=O)[C@H](N)C(F)F | 1.7 |

**C12H16O2 (±0.6 kcal/mol)**

| isomer | ΔH relative to the lowest isomer listed (kcal/mol) |
| --- | --- |
| O=CC[C@H](CCO)Cc1ccccc1 | 8.5 |
| CC(=O)C[C@H](CO)c1ccc(C)cc1 | 0.0 |
| OC[C@H](CCc1ccccc1)[C@H]1CO1 | 31.2 |
| C=C(C)C[C@H](CO)Oc1ccccc1 | 22.2 |
| COC[C@H](CC=O)Cc1ccccc1 | 18.1 |
| Cc1ccc(C[C@H](CO)[C@@H]2CO2)cc1 | 28.4 |

**C11H18O (±0.5 kcal/mol)**

| isomer | ΔH relative to the lowest isomer listed (kcal/mol) |
| --- | --- |
| C=C[C@@H]1CC[C@@H](CC(C)=O)CC1 | 0.0 |
| C=C[C@@H](C[C@@H](C=C)C1CC1)OC | 54.0 |
| C=C/C=C\O[C@H](C=C)C(C)(C)C | 35.9 |
| CC(C)(C)[C@@H]1C=C[C@H](CO)C=C1 | 13.3 |
| CC(=O)[C@H]1CCCC[C@@H]1C1CC1 | 6.1 |
| CC(=O)C/C=C/C=C/C(C)(C)C | 11.9 |
| C=C[C@H](O/C=C/C(C)C)C(=C)C | 39.7 |
| CC(C)c1cocc1C(C)(C)C | 4.2 |

**C9H17NOS (±0.2 kcal/mol)**

| isomer | ΔH relative to the lowest isomer listed (kcal/mol) |
| --- | --- |
| CS[C@H]1CCC(=O)[C@@H](N(C)C)C1 | 0.1 |
| CS[C@H]1CCC(=O)[C@H](N(C)C)C1 | 0.0 |